Proton affinities of C=CCNC(=O)NCC(=O)OC, calculated (gas phase, 298.15 K, from a machine-learned potential, ±2 kJ/mol)

ion formed: atom, proton affinity (kJ/mol)
C=CCNC(=[OH+])NCC(=O)OC: O, 938